**Conformers (calculated, gas phase, atoms numbered as in the SMILES, hydrogens last, ±0.1 kcal/mol)**

c1ccc(CCC2CCC2)cc1:

conformer  shape                                                  energy above the lowest (kcal/mol)
1          C3-C4-C5-C6 103°; C4-C5-C6-C7 -63°; C5-C6-C7-C8 -67°   0.00
2          C3-C4-C5-C6 90°; C4-C5-C6-C7 -179°; C5-C6-C7-C8 173°   0.29
3          C3-C4-C5-C6 -66°; C4-C5-C6-C7 -62°; C5-C6-C7-C8 76°    0.46
4          C3-C4-C5-C6 -89°; C4-C5-C6-C7 -180°; C5-C6-C7-C8 174°  1.08

c1ccc(CCc2ccccc2)cc1:

conformer  shape                                                energy above the lowest (kcal/mol)
1          C3-C4-C5-C6 94°; C4-C5-C6-C7 -63°; C5-C6-C7-C8 95°   0.00
2          C3-C4-C5-C6 85°; C4-C5-C6-C7 65°; C5-C6-C7-C8 -93°   0.02
3          C3-C4-C5-C6 89°; C4-C5-C6-C7 -180°; C5-C6-C7-C8 89°  0.63

c1ccc(OCCc2ccco2)cc1:

conformer  shape                                                                    energy above the lowest (kcal/mol)
1          C3-C4-O5-C6 -177°; C4-O5-C6-C7 178°; O5-C6-C7-C8 180°; C6-C7-C8-C9 110°  0.00
2          C3-C4-O5-C6 -179°; C4-O5-C6-C7 178°; O5-C6-C7-C8 -65°; C6-C7-C8-C9 115°  0.24
3          C3-C4-O5-C6 0°; C4-O5-C6-C7 179°; O5-C6-C7-C8 -67°; C6-C7-C8-C9 114°     0.25
4          C3-C4-O5-C6 180°; C4-O5-C6-C7 -80°; O5-C6-C7-C8 178°; C6-C7-C8-C9 -115°  0.92

c1ccc(OCCc2cccs2)cc1:

conformer  shape                                                                    energy above the lowest (kcal/mol)
1          C3-C4-O5-C6 7°; C4-O5-C6-C7 171°; O5-C6-C7-C8 -70°; C6-C7-C8-C9 -126°    0.00
2          C3-C4-O5-C6 172°; C4-O5-C6-C7 -171°; O5-C6-C7-C8 69°; C6-C7-C8-C9 118°   0.04
3          C3-C4-O5-C6 -179°; C4-O5-C6-C7 178°; O5-C6-C7-C8 -180°; C6-C7-C8-C9 94°  0.05
4          C3-C4-O5-C6 -2°; C4-O5-C6-C7 -177°; O5-C6-C7-C8 66°; C6-C7-C8-C9 -91°    0.40
5          C3-C4-O5-C6 1°; C4-O5-C6-C7 177°; O5-C6-C7-C8 -68°; C6-C7-C8-C9 79°      0.42